Conformers, computed (gas phase, atoms numbered as in the SMILES, hydrogens last, machine-learned potential, ±0.4 kJ/mol)

CC(=O)O[C@H](CF)Cc1ccc(C(F)(F)F)cc1:

conformer,shape,relative energy (kJ/mol)
1,C1-C2-O4-C5 -178°; C2-O4-C5-C6 -155°; O4-C5-C6-F7 -70°; O4-C5-C8-C9 -173°; C5-C8-C9-C10 -101°,0.00
2,C1-C2-O4-C5 -180°; C2-O4-C5-C6 -80°; O4-C5-C6-F7 -68°; O4-C5-C8-C9 -177°; C5-C8-C9-C10 -98°,1.57
3,C1-C2-O4-C5 -178°; C2-O4-C5-C6 -83°; O4-C5-C6-F7 -65°; O4-C5-C8-C9 -63°; C5-C8-C9-C10 -80°,2.77
4,C1-C2-O4-C5 179°; C2-O4-C5-C6 -156°; O4-C5-C6-F7 69°; O4-C5-C8-C9 -168°; C5-C8-C9-C10 71°,2.87
5,C1-C2-O4-C5 -178°; C2-O4-C5-C6 -83°; O4-C5-C6-F7 -66°; O4-C5-C8-C9 -64°; C5-C8-C9-C10 -87°,2.90

CC(=O)O[C@H](CF)Cc1ccccc1:

conformer,shape,relative energy (kJ/mol)
1,C1-C2-O4-C5 -178°; C2-O4-C5-C6 -155°; O4-C5-C6-F7 -69°; O4-C5-C8-C9 -174°; C5-C8-C9-C10 78°,0.00
2,C1-C2-O4-C5 -177°; C2-O4-C5-C6 -84°; O4-C5-C6-F7 -66°; O4-C5-C8-C9 -65°; C5-C8-C9-C10 -88°,3.07
3,C1-C2-O4-C5 -178°; C2-O4-C5-C6 -159°; O4-C5-C6-F7 -179°; O4-C5-C8-C9 55°; C5-C8-C9-C10 89°,3.46
4,C1-C2-O4-C5 -177°; C2-O4-C5-C6 -133°; O4-C5-C6-F7 67°; O4-C5-C8-C9 -58°; C5-C8-C9-C10 -81°,5.35
5,C1-C2-O4-C5 -176°; C2-O4-C5-C6 -82°; O4-C5-C6-F7 -177°; O4-C5-C8-C9 64°; C5-C8-C9-C10 -84°,5.37